## Calculated conformers (isolated molecules, atoms numbered as in the SMILES, hydrogens last, ±0.4 kJ/mol)

### CC(=O)NC/C=N\CO

conformer: shape, ΔE (kJ/mol)
- 1: C1-C2-N4-C5 176°; C2-N4-C5-C6 -79°; N4-C5-C6-N7 110°; C6-N7-C8-O9 0°; N7-C8-O9-H19 -67°; hydrogen bond O9-H···O3 1.85 Å, 0.00
- 2: C1-C2-N4-C5 179°; C2-N4-C5-C6 -76°; N4-C5-C6-N7 -174°; C6-N7-C8-O9 165°; N7-C8-O9-H19 31°, 12.29
- 3: C1-C2-N4-C5 177°; C2-N4-C5-C6 150°; N4-C5-C6-N7 66°; C6-N7-C8-O9 -89°; N7-C8-O9-H19 -55°; hydrogen bond N4-H···O9 2.07 Å, 13.50
- 4: C1-C2-N4-C5 -177°; C2-N4-C5-C6 77°; N4-C5-C6-N7 43°; C6-N7-C8-O9 38°; N7-C8-O9-H19 78°; hydrogen bond N4-H···O9 2.18 Å, 13.51
- 5: C1-C2-N4-C5 180°; C2-N4-C5-C6 -75°; N4-C5-C6-N7 126°; C6-N7-C8-O9 173°; N7-C8-O9-H19 38°, 14.32

### CC(=O)NC/C=N/CS

- 1: C1-C2-N4-C5 180°; C2-N4-C5-C6 -179°; N4-C5-C6-N7 0°; C6-N7-C8-S9 110°; N7-C8-S9-H19 64°, 0.00
- 2: C1-C2-N4-C5 180°; C2-N4-C5-C6 179°; N4-C5-C6-N7 -1°; C6-N7-C8-S9 -114°; N7-C8-S9-H19 -173°, 6.48
- 3: C1-C2-N4-C5 -175°; C2-N4-C5-C6 82°; N4-C5-C6-N7 123°; C6-N7-C8-S9 112°; N7-C8-S9-H19 61°, 7.88
- 4: C1-C2-N4-C5 178°; C2-N4-C5-C6 -80°; N4-C5-C6-N7 -124°; C6-N7-C8-S9 111°; N7-C8-S9-H19 60°, 9.24

### CC(=O)NC/C=N/CS(C)(=O)=O

- 1: C1-C2-N4-C5 -178°; C2-N4-C5-C6 175°; N4-C5-C6-N7 1°; C6-N7-C8-S9 -92°; N7-C8-S9-C10 -59°, 0.00
- 2: C1-C2-N4-C5 -166°; C2-N4-C5-C6 71°; N4-C5-C6-N7 -1°; C6-N7-C8-S9 79°; N7-C8-S9-C10 51°, 0.46
- 3: C1-C2-N4-C5 -173°; C2-N4-C5-C6 84°; N4-C5-C6-N7 121°; C6-N7-C8-S9 104°; N7-C8-S9-C10 62°, 4.23

### CC(=O)NC/C=N\CS(C)(=O)=O

- 1: C1-C2-N4-C5 177°; C2-N4-C5-C6 -96°; N4-C5-C6-N7 -110°; C6-N7-C8-S9 90°; N7-C8-S9-C10 57°; hydrogen bond N4-H···O12 2.16 Å, 0.00
- 2: C1-C2-N4-C5 -178°; C2-N4-C5-C6 96°; N4-C5-C6-N7 109°; C6-N7-C8-S9 -90°; N7-C8-S9-C10 -57°; hydrogen bond N4-H···O11 2.13 Å, 0.08
- 3: C1-C2-N4-C5 -175°; C2-N4-C5-C6 88°; N4-C5-C6-N7 109°; C6-N7-C8-S9 -91°; N7-C8-S9-C10 -56°; hydrogen bond N4-H···O11 2.14 Å, 1.17
- 4: C1-C2-N4-C5 174°; C2-N4-C5-C6 -124°; N4-C5-C6-N7 52°; C6-N7-C8-S9 -105°; N7-C8-S9-C10 -63°; hydrogen bond N4-H···O11 2.14 Å, 4.36
- 5: C1-C2-N4-C5 179°; C2-N4-C5-C6 77°; N4-C5-C6-N7 -118°; C6-N7-C8-S9 -85°; N7-C8-S9-C10 -59°, 7.02

### CC(=O)NC/C=N/Cc1ccccc1

- 1: C1-C2-N4-C5 177°; C2-N4-C5-C6 -176°; N4-C5-C6-N7 -1°; C6-N7-C8-C9 -120°; N7-C8-C9-C10 -70°, 0.00
- 2: C1-C2-N4-C5 -180°; C2-N4-C5-C6 178°; N4-C5-C6-N7 0°; C6-N7-C8-C9 -122°; N7-C8-C9-C10 -50°, 0.25
- 3: C1-C2-N4-C5 -180°; C2-N4-C5-C6 -180°; N4-C5-C6-N7 0°; C6-N7-C8-C9 179°; N7-C8-C9-C10 -88°, 9.13
- 4: C1-C2-N4-C5 178°; C2-N4-C5-C6 -86°; N4-C5-C6-N7 -124°; C6-N7-C8-C9 -117°; N7-C8-C9-C10 -88°, 9.76
- 5: C1-C2-N4-C5 -178°; C2-N4-C5-C6 83°; N4-C5-C6-N7 124°; C6-N7-C8-C9 -121°; N7-C8-C9-C10 126°, 10.15

### CC(=O)NC/N=C/CC#N

- 1: C1-C2-N4-C5 -172°; C2-N4-C5-N6 76°; N4-C5-N6-C7 -110°; N6-C7-C8-C9 130°, 0.00
- 2: C1-C2-N4-C5 173°; C2-N4-C5-N6 -77°; N4-C5-N6-C7 109°; N6-C7-C8-C9 0°, 1.89
- 3: C1-C2-N4-C5 171°; C2-N4-C5-N6 -79°; N4-C5-N6-C7 106°; N6-C7-C8-C9 125°, 2.88
- 4: C1-C2-N4-C5 180°; C2-N4-C5-N6 168°; N4-C5-N6-C7 -135°; N6-C7-C8-C9 -129°, 10.22